Computed conformers (gas phase, atoms numbered as in the SMILES, hydrogens last, ±0.4 kJ/mol)

NC[C@H]1N[C@H]1Cc1ccccc1:

conformer: shape, relative energy (kJ/mol)
- 1: H13-N1-C2-C3 -63°; N1-C2-C3-N4 78°; N4-C5-C6-C7 -84°; C5-C6-C7-C8 -107°, 0.00
- 2: H13-N1-C2-C3 55°; N1-C2-C3-N4 -162°; N4-C5-C6-C7 154°; C5-C6-C7-C8 -111°, 0.56
- 3: H13-N1-C2-C3 -174°; N1-C2-C3-N4 -157°; N4-C5-C6-C7 -82°; C5-C6-C7-C8 -106°, 1.97
- 4: H13-N1-C2-C3 165°; N1-C2-C3-N4 -30°; N4-C5-C6-C7 152°; C5-C6-C7-C8 80°, 3.53
- 5: H13-N1-C2-C3 -63°; N1-C2-C3-N4 -165°; N4-C5-C6-C7 172°; C5-C6-C7-C8 -65°, 4.46

N#Cc1ccc(C(=S)C[N+](=O)[O-])cc1:

- 1: C5-C6-C7-S8 -158°; C6-C7-C9-N10 54°; C7-C9-N10-O11 -140°, 0.00
- 2: C5-C6-C7-S8 23°; C6-C7-C9-N10 -101°; C7-C9-N10-O11 -128°, 5.72

C=C[C@H](N/C=C/F)c1ccccc1:

- 1: C1-C2-C3-N4 -116°; C2-C3-N4-C5 165°; C3-N4-C5-C6 15°; C2-C3-C8-C9 -88°, 0.00
- 2: C1-C2-C3-N4 124°; C2-C3-N4-C5 172°; C3-N4-C5-C6 -7°; C2-C3-C8-C9 -88°, 3.02
- 3: C1-C2-C3-N4 -135°; C2-C3-N4-C5 77°; C3-N4-C5-C6 -13°; C2-C3-C8-C9 -107°, 4.00
- 4: C1-C2-C3-N4 -118°; C2-C3-N4-C5 174°; C3-N4-C5-C6 -130°; C2-C3-C8-C9 -98°, 4.20
- 5: C1-C2-C3-N4 -121°; C2-C3-N4-C5 67°; C3-N4-C5-C6 132°; C2-C3-C8-C9 -102°, 4.85

O=C(O)[P@H]CS:

- 1: O1-C2-O3-H7 0°; O1-C2-P4-C5 -29°; C2-P4-C5-S6 -59°; P4-C5-S6-H11 69°, 0.00
- 2: O1-C2-O3-H7 0°; O1-C2-P4-C5 -23°; C2-P4-C5-S6 81°; P4-C5-S6-H11 -69°, 1.21
- 3: O1-C2-O3-H7 -1°; O1-C2-P4-C5 -29°; C2-P4-C5-S6 -167°; P4-C5-S6-H11 -59°, 4.36
- 4: O1-C2-O3-H7 0°; O1-C2-P4-C5 -41°; C2-P4-C5-S6 -68°; P4-C5-S6-H11 173°, 5.19
- 5: O1-C2-O3-H7 1°; O1-C2-P4-C5 146°; C2-P4-C5-S6 -166°; P4-C5-S6-H11 -60°, 7.64

11
O=C(O)[P@H]CS conformer 1, 0.00 kJ/mol
O 1.329 -0.888 -0.734
C 0.643 -1.097 0.234
O 1.072 -1.794 1.302
P -1.133 -0.613 0.399
C -1.099 0.864 -0.698
S 0.036 2.214 -0.295
H 1.983 -2.060 1.113
H -0.970 0.028 1.642
H -0.919 0.512 -1.712
H -2.098 1.297 -0.679
H 1.156 1.538 -0.572

11
O=C(O)[P@H]CS conformer 2, 1.21 kJ/mol
O -0.883 -0.006 -1.428
C -1.213 -0.227 -0.291
O -2.420 -0.727 0.035
P -0.212 0.146 1.225
C 1.447 0.158 0.423
S 1.773 1.737 -0.400
H -2.902 -0.849 -0.795
H -0.232 -1.200 1.660
H 2.193 0.074 1.213
H 1.581 -0.666 -0.273
H 0.869 1.560 -1.370

11
O=C(O)[P@H]CS conformer 3, 4.36 kJ/mol
O -1.290 -0.973 -1.374
C -0.206 -1.239 -0.924
O 0.598 -2.185 -1.451
P 0.511 -0.493 0.612
C -0.356 1.130 0.529
S 0.395 2.294 1.698
H 0.120 -2.566 -2.201
H 1.728 -0.108 0.018
H -0.271 1.589 -0.453
H -1.410 0.987 0.746
H 0.180 1.564 2.799

11
O=C(O)[P@H]CS conformer 4, 5.19 kJ/mol
O 1.889 -0.566 0.120
C 1.006 -0.838 -0.649
O 0.881 -2.042 -1.239
P -0.236 0.384 -1.273
C -0.524 1.252 0.321
S -1.366 0.188 1.518
H 1.619 -2.581 -0.922
H -1.337 -0.496 -1.252
H 0.461 1.540 0.687
H -1.110 2.146 0.119
H -1.284 1.011 2.571

CS(=O)(=O)c1cccc(/C=C/CO)c1:

- 1: C1-S2-C5-C6 90°; C8-C9-C10-C11 5°; C10-C11-C12-O13 -122°; C11-C12-O13-H25 57°, 0.00
- 2: C1-S2-C5-C6 -85°; C8-C9-C10-C11 -169°; C10-C11-C12-O13 -122°; C11-C12-O13-H25 55°, 0.14
- 3: C1-S2-C5-C6 89°; C8-C9-C10-C11 -11°; C10-C11-C12-O13 122°; C11-C12-O13-H25 -57°, 0.15
- 4: C1-S2-C5-C6 -87°; C8-C9-C10-C11 -169°; C10-C11-C12-O13 122°; C11-C12-O13-H25 -57°, 0.32
- 5: C1-S2-C5-C6 -86°; C8-C9-C10-C11 -165°; C10-C11-C12-O13 1°; C11-C12-O13-H25 -178°, 0.82

COc1csc2c(S(N)(=O)=O)cncc12:

- 1: C1-O2-C3-C4 0°; C6-C7-S8-N9 -77°; C7-S8-N9-H20 66°, 0.00
- 2: C1-O2-C3-C4 0°; C6-C7-S8-N9 -76°; C7-S8-N9-H20 -109°, 1.16
- 3: C1-O2-C3-C4 0°; C6-C7-S8-N9 180°; C7-S8-N9-H20 115°, 9.35